## Bond lengths and angles, calculated (isolated molecules, atoms numbered as in the SMILES, hydrogens last)

### FC(F)(F)[C@@]1(S)CCc2cnsc2CC1

{"bond": "F1-C2", "length_angstrom": 1.342}
{"bond": "C2-F3", "length_angstrom": 1.339}
{"bond": "C2-F4", "length_angstrom": 1.332}
{"bond": "C2-C5", "length_angstrom": 1.535}
{"bond": "C5-S6", "length_angstrom": 1.826}
{"bond": "C5-C7", "length_angstrom": 1.540}
{"bond": "C7-C8", "length_angstrom": 1.529}
{"bond": "C8-C9", "length_angstrom": 1.498}
{"bond": "C9:C10", "length_angstrom": 1.418}
{"bond": "C10:N11", "length_angstrom": 1.320}
{"bond": "N11:S12", "length_angstrom": 1.643}
{"bond": "S12:C13", "length_angstrom": 1.704}
{"bond": "C13-C14", "length_angstrom": 1.495}
{"bond": "C14-C15", "length_angstrom": 1.528}
{"bond": "C15-C5", "length_angstrom": 1.539}
{"bond": "C13:C9", "length_angstrom": 1.373}

{"angle": "F1-C2-F3", "value_degrees": 106.7}
{"angle": "F1-C2-F4", "value_degrees": 106.9}
{"angle": "F1-C2-C5", "value_degrees": 110.6}
{"angle": "F3-C2-F4", "value_degrees": 107.2}
{"angle": "F3-C2-C5", "value_degrees": 112.0}
{"angle": "F4-C2-C5", "value_degrees": 113.0}
{"angle": "C2-C5-S6", "value_degrees": 108.1}
{"angle": "C2-C5-C7", "value_degrees": 106.8}
{"angle": "C2-C5-C15", "value_degrees": 107.0}
{"angle": "S6-C5-C7", "value_degrees": 107.3}
{"angle": "S6-C5-C15", "value_degrees": 112.1}
{"angle": "C7-C5-C15", "value_degrees": 115.1}
{"angle": "C5-C7-C8", "value_degrees": 116.5}
{"angle": "C7-C8-C9", "value_degrees": 113.8}

### CC(C)[C@@]12CC[C@@H]([C@H](CO)C(=O)O)C[C@@H]1CNC2

{"bond": "C1-C2", "length_angstrom": 1.529}
{"bond": "C2-C3", "length_angstrom": 1.525}
{"bond": "C2-C4", "length_angstrom": 1.544}
{"bond": "C4-C5", "length_angstrom": 1.542}
{"bond": "C5-C6", "length_angstrom": 1.527}
{"bond": "C6-C7", "length_angstrom": 1.525}
{"bond": "C7-C8", "length_angstrom": 1.545}
{"bond": "C8-C9", "length_angstrom": 1.526}
{"bond": "C9-O10", "length_angstrom": 1.412}
{"bond": "C8-C11", "length_angstrom": 1.506}
{"bond": "C11=O12", "length_angstrom": 1.208}
{"bond": "C11-O13", "length_angstrom": 1.346}
{"bond": "C7-C14", "length_angstrom": 1.522}
{"bond": "C14-C15", "length_angstrom": 1.529}
{"bond": "C15-C16", "length_angstrom": 1.553}
{"bond": "C16-N17", "length_angstrom": 1.467}
{"bond": "N17-C18", "length_angstrom": 1.458}
{"bond": "C15-C4", "length_angstrom": 1.556}
{"bond": "C18-C4", "length_angstrom": 1.546}

{"angle": "C1-C2-C3", "value_degrees": 109.0}
{"angle": "C1-C2-C4", "value_degrees": 112.9}
{"angle": "C3-C2-C4", "value_degrees": 114.9}
{"angle": "C2-C4-C5", "value_degrees": 113.6}
{"angle": "C2-C4-C15", "value_degrees": 112.0}
{"angle": "C2-C4-C18", "value_degrees": 109.6}
{"angle": "C5-C4-C15", "value_degrees": 112.3}
{"angle": "C5-C4-C18", "value_degrees": 108.2}
{"angle": "C15-C4-C18", "value_degrees": 100.3}
{"angle": "C4-C5-C6", "value_degrees": 116.4}
{"angle": "C5-C6-C7", "value_degrees": 109.7}
{"angle": "C6-C7-C8", "value_degrees": 115.0}
{"angle": "C6-C7-C14", "value_degrees": 108.3}
{"angle": "C8-C7-C14", "value_degrees": 111.5}

### CC(C)[C@@]12CC[C@H]([C@@H](CO)C(=O)O)C[C@@H]1CNC2

{"bond": "C1-C2", "length_angstrom": 1.529}
{"bond": "C2-C3", "length_angstrom": 1.528}
{"bond": "C2-C4", "length_angstrom": 1.555}
{"bond": "C4-C5", "length_angstrom": 1.531}
{"bond": "C5-C6", "length_angstrom": 1.525}
{"bond": "C6-C7", "length_angstrom": 1.525}
{"bond": "C7-C8", "length_angstrom": 1.549}
{"bond": "C8-C9", "length_angstrom": 1.527}
{"bond": "C9-O10", "length_angstrom": 1.412}
{"bond": "C8-C11", "length_angstrom": 1.506}
{"bond": "C11=O12", "length_angstrom": 1.209}
{"bond": "C11-O13", "length_angstrom": 1.346}
{"bond": "C7-C14", "length_angstrom": 1.525}
{"bond": "C14-C15", "length_angstrom": 1.529}
{"bond": "C15-C16", "length_angstrom": 1.525}
{"bond": "C16-N17", "length_angstrom": 1.475}
{"bond": "N17-C18", "length_angstrom": 1.474}
{"bond": "C15-C4", "length_angstrom": 1.545}
{"bond": "C18-C4", "length_angstrom": 1.539}

{"angle": "C1-C2-C3", "value_degrees": 108.9}
{"angle": "C1-C2-C4", "value_degrees": 112.3}
{"angle": "C3-C2-C4", "value_degrees": 114.4}
{"angle": "C2-C4-C5", "value_degrees": 110.9}
{"angle": "C2-C4-C15", "value_degrees": 111.2}
{"angle": "C2-C4-C18", "value_degrees": 108.2}
{"angle": "C5-C4-C15", "value_degrees": 112.7}
{"angle": "C5-C4-C18", "value_degrees": 113.4}
{"angle": "C15-C4-C18", "value_degrees": 100.0}
{"angle": "C4-C5-C6", "value_degrees": 114.7}
{"angle": "C5-C6-C7", "value_degrees": 111.5}
{"angle": "C6-C7-C8", "value_degrees": 112.1}
{"angle": "C6-C7-C14", "value_degrees": 108.8}
{"angle": "C8-C7-C14", "value_degrees": 113.9}

### CC(C)[C@@]12CC[C@H]([C@@H](CO)C(=O)O)C[C@H]1CNC2

{"bond": "C1-C2", "length_angstrom": 1.529}
{"bond": "C2-C3", "length_angstrom": 1.530}
{"bond": "C2-C4", "length_angstrom": 1.564}
{"bond": "C4-C5", "length_angstrom": 1.529}
{"bond": "C5-C6", "length_angstrom": 1.532}
{"bond": "C6-C7", "length_angstrom": 1.535}
{"bond": "C7-C8", "length_angstrom": 1.546}
{"bond": "C8-C9", "length_angstrom": 1.534}
{"bond": "C9-O10", "length_angstrom": 1.409}
{"bond": "C8-C11", "length_angstrom": 1.505}
{"bond": "C11=O12", "length_angstrom": 1.210}
{"bond": "C11-O13", "length_angstrom": 1.344}
{"bond": "C7-C14", "length_angstrom": 1.542}
{"bond": "C14-C15", "length_angstrom": 1.519}
{"bond": "C15-C16", "length_angstrom": 1.518}
{"bond": "C16-N17", "length_angstrom": 1.481}
{"bond": "N17-C18", "length_angstrom": 1.481}
{"bond": "C15-C4", "length_angstrom": 1.541}
{"bond": "C18-C4", "length_angstrom": 1.538}

{"angle": "C1-C2-C3", "value_degrees": 108.6}
{"angle": "C1-C2-C4", "value_degrees": 110.9}
{"angle": "C3-C2-C4", "value_degrees": 120.1}
{"angle": "C2-C4-C5", "value_degrees": 114.8}
{"angle": "C2-C4-C15", "value_degrees": 116.4}
{"angle": "C2-C4-C18", "value_degrees": 105.6}
{"angle": "C5-C4-C15", "value_degrees": 107.0}
{"angle": "C5-C4-C18", "value_degrees": 115.0}
{"angle": "C15-C4-C18", "value_degrees": 96.9}
{"angle": "C4-C5-C6", "value_degrees": 111.5}
{"angle": "C5-C6-C7", "value_degrees": 113.6}
{"angle": "C6-C7-C8", "value_degrees": 111.8}
{"angle": "C6-C7-C14", "value_degrees": 110.6}
{"angle": "C8-C7-C14", "value_degrees": 111.8}